Calculated isomers of C14H16O (gas phase, 298.15 K, from a machine-learned potential, ±1 kJ/mol)

isomer	relative enthalpy (kJ/mol)
Cc1ccc([C@H]2CCC=C2[C@H]2CO2)cc1	0.0
Cc1ccc([C@H]2CCC=C2[C@@H]2CO2)cc1	2.9